Calculated bonds broken and formed (gas phase, 298.15 K, bond dissociation enthalpies in kJ/mol, ±2 kJ/mol)

CSC1CCCC(c2ccccc2)O1 + [H][H] → c1ccccc1 + CSC1CCCCO1: ΔH -19.2 kJ/mol
  broken: C-C in CSC1CCCC(c2ccccc2)O1 421.4, H-H in [H][H] 435.4
  formed: C-H in c1ccccc1 471.0, C-H in CSC1CCCCO1 405.0